Tautomers (calculated, gas phase, 298.15 K, ±1.7 kJ/mol)

{"tautomer_a": "NC1CCC(=O)C(Cl)C1", "tautomer_b": "NC1CC=C(O)C(Cl)C1", "delta_h_a_to_b_kj_per_mol": 33.9, "delta_g_a_to_b_kj_per_mol": 34.1}
{"tautomer_a": "NC1CCC(=O)C(Cl)C1", "tautomer_b": "NC1CCC(O)=C(Cl)C1", "delta_h_a_to_b_kj_per_mol": 20.9, "delta_g_a_to_b_kj_per_mol": 21.0}
{"tautomer_a": "NC1CCC(=O)C(F)C1", "tautomer_b": "NC1CCC(O)=C(F)C1", "delta_h_a_to_b_kj_per_mol": 28.5, "delta_g_a_to_b_kj_per_mol": 27.8}
{"tautomer_a": "NC1CCC(=O)C(F)C1", "tautomer_b": "NC1CC=C(O)C(F)C1", "delta_h_a_to_b_kj_per_mol": 31.7, "delta_g_a_to_b_kj_per_mol": 31.2}